# Reaction energies (computed, isolated molecules, 298.15 K, from a machine-learned potential, ±0.6 kcal/mol)

reaction	type	ΔH (kcal/mol)
CN(C=O)CB(O)O + O -> CNCB(O)O + O=CO	hydrolysis of the C(=O)-N bond	10.8
CN(C=O)CB(O)O + OO -> CN(CB(O)O)C(=O)O + O	oxidation of the C(=O)-H group with hydrogen peroxide	-81.4
C=CCOC(=O)C(N)Cc1ccccc1 + O[N+](=O)[O-] -> C=CCOC(=O)C(N)Cc1ccccc1[N+](=O)[O-] + O	nitration of the aromatic ring with nitric acid	-27.2
C=CCOC(=O)C(N)Cc1ccccc1 + C -> C=C + CCOC(=O)C(N)Cc1ccccc1	exchange of groups with methane	3.5
C[Si](C)(C)c1c[nH]c2ccccc12 + ClCl -> C[Si](C)(C)c1c[nH]c2c(Cl)cccc12 + Cl	chlorination of the aromatic ring	-30.6
C[Si](C)(C)c1c[nH]c2ccccc12 + ClCl -> C[Si](C)(CCl)c1c[nH]c2ccccc12 + Cl	chlorination of a saturated carbon	-26.2
C#CCC=NCO -> C#CCC=NC=O + [H][H]	loss of hydrogen from the alcohol	13.1
C#CCC=NCO + [H][H] -> C#CCCNCO	hydrogenation of the C=N bond	-24.3
CC(F)CS(C)(=O)=O + C -> CC(C)F + CS(C)(=O)=O	exchange of groups with methane	2.0
CC(F)CS(C)(=O)=O + ClCl -> CC(F)(Cl)CS(C)(=O)=O + Cl	chlorination of a saturated carbon	-29.4